**Heats of reaction (computed, isolated molecules, 298.15 K, ±3 kJ/mol)**

reaction	type	heat of reaction (kJ/mol)	ΔG (kJ/mol)
CN(C)CC(N)C(=O)NCCc1ccccc1 + ClCl → CN(C)CC(N)C(=O)NCCc1cccc(Cl)c1 + Cl	chlorination of the aromatic ring	-113.8	-114.7
CN(C)CC(N)C(=O)NCCc1ccccc1 + O → CN(C)CC(N)C(=O)O + NCCc1ccccc1	hydrolysis of the C(=O)-N bond	40.3	28.3
CN(C)CC(N)C(=O)NCCc1ccccc1 + ClCl → CN(C)CC(N)C(=O)NCCc1ccccc1Cl + Cl	chlorination of the aromatic ring	-119.7	-117.7
CN(C)CC(N)C(=O)NCCc1ccccc1 + O[N+](=O)[O-] → CN(C)CC(N)C(=O)NCCc1ccccc1[N+](=O)[O-] + O	nitration of the aromatic ring with nitric acid	-105.3	-100.7
CN(C)CNC(=O)C(CO)CF + C → CC(CO)CF + CN(C)CNC=O	exchange of groups with methane	41.8	29.2
CN(C)CNC(=O)C(CO)CF + ClCl → CN(C)CNC(=O)C(CO)C(F)Cl + Cl	chlorination of a saturated carbon	-121.5	-118.2
CN(C)CNC(=O)C(CO)CF → C=C(CF)C(=O)NCN(C)C + O	loss of water	43.3	-6.7
CN(C)CNC(=O)C(CO)CF → CN(C)CNC(=O)C(C=O)CF + [H][H]	loss of hydrogen from the alcohol	84.8	46.4
CNC(=O)C(CNC(C)=O)C(C)=O + C → CC + CNC(=O)C(C=O)CNC(C)=O	exchange of groups with methane	40.3	36.3
CNC(=O)C(CNC(C)=O)C(C)=O + NO → CNC(=O)C(CNC(C)=O)C(C)=NO + O	oxime formation	-39.7	-33.4
CNC(=O)C(CNC(C)=O)C(C)=O + O → CC(=O)NCC(C(C)=O)C(=O)O + CN	hydrolysis of the C(=O)-N bond	42.9	35.8
CNC(=O)C(CNC(C)=O)C(C)=O + [H][H] → CNC(=O)C(CNC(C)=O)C(C)O	hydrogenation of the C=O bond	-65.1	-28.0
CNC(=O)C(COC(C)=O)C(=O)O + O → CC(=O)O + CNC(=O)C(CO)C(=O)O	hydrolysis of the C(=O)-O bond	3.6	-2.6
CNC(=O)C(COC(C)=O)C(=O)O → CNC(=O)CCOC(C)=O + O=C=O	loss of carbon dioxide	-21.0	-72.8
CNC(=O)C(COC(C)=O)C(=O)O + CO → CNC(=O)C(COC(C)=O)C(=O)OC + O	esterification with methanol	-16.1	-13.0